# Conformers (computed, isolated molecules, atoms numbered as in the SMILES, hydrogens last, from a machine-learned potential, ±0.4 kJ/mol)

## C=C(C)C1=CCC[C@@H]1C

conformer	shape	energy above the lowest (kJ/mol)
1	C1-C2-C4-C5 -178°	0.00
2	C1-C2-C4-C5 -160°	6.22
3	C1-C2-C4-C5 53°	11.73
4	C1-C2-C4-C5 -40°	15.46
5	C1-C2-C4-C5 -89°	20.22

## C=C(C)C1=CCC[C@@H]1C#N

conformer	shape	energy above the lowest (kJ/mol)
1	C1-C2-C4-C5 177°	0.00
2	C1-C2-C4-C5 -41°	12.06

## C=C(C)C1=CCC[C@@H]1C(F)(F)F

conformer	shape	energy above the lowest (kJ/mol)
1	C1-C2-C4-C5 -173°; C7-C8-C9-F10 -175°	0.00
2	C1-C2-C4-C5 39°; C7-C8-C9-F10 65°	7.69
3	C1-C2-C4-C5 58°; C7-C8-C9-F10 -64°	11.44
4	C1-C2-C4-C5 -83°; C7-C8-C9-F10 176°	19.17

## C=C(C)C1=CCC[C@@H]1[Si](C)(C)C

conformer	shape	energy above the lowest (kJ/mol)
1	C1-C2-C4-C5 -172°; C7-C8-Si9-C10 -171°	0.00
2	C1-C2-C4-C5 41°; C7-C8-Si9-C10 -179°	7.86

## C=C(C)C1=CCC[C@@H]1c1ccco1

conformer	shape	energy above the lowest (kJ/mol)
1	C1-C2-C4-C5 177°; C7-C8-C9-C10 -98°	0.00
2	C1-C2-C4-C5 179°; C7-C8-C9-C10 117°	2.21
3	C1-C2-C4-C5 -170°; C7-C8-C9-C10 109°	4.52
4	C1-C2-C4-C5 30°; C7-C8-C9-C10 -104°	10.65

## C=C(C)[C@@H]1CCC=C1CC(=O)O

conformer	shape	energy above the lowest (kJ/mol)
1	C1-C2-C4-C5 -127°; C7-C8-C9-C10 119°; C8-C9-C10-O11 -1°; C9-C10-O12-H26 180°	0.00
2	C1-C2-C4-C5 77°; C7-C8-C9-C10 123°; C8-C9-C10-O11 6°; C9-C10-O12-H26 -179°	4.69
3	C1-C2-C4-C5 -129°; C7-C8-C9-C10 120°; C8-C9-C10-O11 152°; C9-C10-O12-H26 -177°	5.36
4	C1-C2-C4-C5 -125°; C7-C8-C9-C10 -1°; C8-C9-C10-O11 37°; C9-C10-O12-H26 -177°	5.85
5	C1-C2-C4-C5 76°; C7-C8-C9-C10 114°; C8-C9-C10-O11 52°; C9-C10-O12-H26 -179°	6.21